Conformers (calculated, isolated molecules, atoms numbered as in the SMILES, hydrogens last, machine-learned potential, ±0.004 eV)

O=CC=C=CCc1ccccc1:

| conformer | shape | relative energy (eV) |
| --- | --- | --- |
| 1 | O1-C2-C3-C4 179°; C4-C5-C6-C7 118°; C5-C6-C7-C8 -71° | 0.000 |
| 2 | O1-C2-C3-C4 -180°; C4-C5-C6-C7 -119°; C5-C6-C7-C8 82° | 0.002 |
| 3 | O1-C2-C3-C4 -179°; C4-C5-C6-C7 119°; C5-C6-C7-C8 100° | 0.007 |

C=C(C)/C=C/C(=O)C[N+](=O)[O-]:

| conformer | shape | relative energy (eV) |
| --- | --- | --- |
| 1 | C1-C2-C4-C5 180°; C4-C5-C6-O7 0°; C5-C6-C8-N9 1°; C6-C8-N9-O10 -89° | 0.000 |
| 2 | C1-C2-C4-C5 -179°; C4-C5-C6-O7 5°; C5-C6-C8-N9 17°; C6-C8-N9-O10 -99° | 0.003 |
| 3 | C1-C2-C4-C5 -179°; C4-C5-C6-O7 171°; C5-C6-C8-N9 -58°; C6-C8-N9-O10 -52° | 0.022 |
| 4 | C1-C2-C4-C5 180°; C4-C5-C6-O7 180°; C5-C6-C8-N9 -179°; C6-C8-N9-O10 89° | 0.030 |

C=C(C)/C=C\C(=O)C[N+](=O)[O-]:

| conformer | shape | relative energy (eV) |
| --- | --- | --- |
| 1 | C1-C2-C4-C5 45°; C4-C5-C6-O7 -132°; C5-C6-C8-N9 32°; C6-C8-N9-O10 57° | 0.000 |
| 2 | C1-C2-C4-C5 -172°; C4-C5-C6-O7 41°; C5-C6-C8-N9 40°; C6-C8-N9-O10 74° | 0.002 |
| 3 | C1-C2-C4-C5 -40°; C4-C5-C6-O7 130°; C5-C6-C8-N9 164°; C6-C8-N9-O10 102° | 0.028 |

CC(C)COC(=O)C1CC1:

| conformer | shape | relative energy (eV) |
| --- | --- | --- |
| 1 | C1-C2-C4-O5 -58°; C2-C4-O5-C6 -83°; C4-O5-C6-O7 -1°; O5-C6-C8-C9 -147° | 0.000 |
| 2 | C1-C2-C4-O5 175°; C2-C4-O5-C6 178°; C4-O5-C6-O7 0°; O5-C6-C8-C9 147° | 0.003 |
| 3 | C1-C2-C4-O5 62°; C2-C4-O5-C6 -180°; C4-O5-C6-O7 0°; O5-C6-C8-C9 -147° | 0.016 |
| 4 | C1-C2-C4-O5 -64°; C2-C4-O5-C6 104°; C4-O5-C6-O7 1°; O5-C6-C8-C9 146° | 0.028 |
| 5 | C1-C2-C4-O5 -176°; C2-C4-O5-C6 -180°; C4-O5-C6-O7 -1°; O5-C6-C8-C9 33° | 0.049 |

N#CCCC(=N)OCC(=O)O:

| conformer | shape | relative energy (eV) |
| --- | --- | --- |
| 1 | C2-C3-C4-C5 -180°; C3-C4-C5-N6 -109°; C4-C5-O7-C8 -168°; C5-O7-C8-C9 73°; O7-C8-C9-O10 6° | 0.000 |
| 2 | C2-C3-C4-C5 71°; C3-C4-C5-N6 -87°; C4-C5-O7-C8 -164°; C5-O7-C8-C9 73°; O7-C8-C9-O10 8° | 0.012 |
| 3 | C2-C3-C4-C5 -61°; C3-C4-C5-N6 130°; C4-C5-O7-C8 -175°; C5-O7-C8-C9 73°; O7-C8-C9-O10 10° | 0.036 |
| 4 | C2-C3-C4-C5 -66°; C3-C4-C5-N6 105°; C4-C5-O7-C8 169°; C5-O7-C8-C9 -69°; O7-C8-C9-O10 167° | 0.041 |
| 5 | C2-C3-C4-C5 180°; C3-C4-C5-N6 -113°; C4-C5-O7-C8 -175°; C5-O7-C8-C9 72°; O7-C8-C9-O10 -169° | 0.063 |